Calculated bond strengths (isolated molecules, 298.15 K, some bonds left out, ±0.6 kcal/mol):

O=CCNS(=O)(=O)c1cccc([N+](=O)[O-])c1:

bond: radicals formed; bond dissociation enthalpy (kcal/mol)
- C-H: O=CCNS(=O)(=O)c1[c]c([N+](=O)[O-])ccc1 + [H] (hydrogen atom); 116.3
- C-H: O=CCNS(=O)(=O)c1cc[c]c([N+](=O)[O-])c1 + [H] (hydrogen atom); 116.0
- C-H: O=CCNS(=O)(=O)c1[c]ccc([N+](=O)[O-])c1 + [H] (hydrogen atom); 115.2
- C-H: O=CCNS(=O)(=O)c1c[c]cc([N+](=O)[O-])c1 + [H] (hydrogen atom); 114.0
- N-H: O=CC[N]S(=O)(=O)c1cccc([N+](=O)[O-])c1 + [H] (hydrogen atom); 107.4
- C-H: O=[C]CNS(=O)(=O)c1cccc([N+](=O)[O-])c1 + [H] (hydrogen atom); 90.7
- C-S: O=CCN[S](=O)=O + O=[N+]([O-])c1c[c]ccc1; 84.5
- C-N: [CH2]C=O + [NH]S(=O)(=O)c1cccc([N+](=O)[O-])c1; 83.1
- C-H: O=C[CH]NS(=O)(=O)c1cccc([N+](=O)[O-])c1 + [H] (hydrogen atom); 82.1
- C-C: [CH]=O (formyl radical) + [CH2]NS(=O)(=O)c1cccc([N+](=O)[O-])c1; 79.0
- N-S: [NH]CC=O + O=[N+]([O-])c1cccc([S](=O)=O)c1; 75.5
- C-N: O=CCNS(=O)(=O)c1c[c]ccc1 + O=[N+][O-]; 72.2

O=C(NCBr)c1cccc(O)c1:

- C-H: O=C(NCBr)c1cc[c]c(O)c1 + [H] (hydrogen atom); 114.2
- C-H: O=C(NCBr)c1[c]c(O)ccc1 + [H] (hydrogen atom); 113.4
- C-H: O=C(NCBr)c1c[c]cc(O)c1 + [H] (hydrogen atom); 113.2
- C-O: O=C(NCBr)c1c[c]ccc1 + [OH] (hydroxyl radical); 112.2
- C-H: O=C(NCBr)c1[c]ccc(O)c1 + [H] (hydrogen atom); 111.6
- N-H: O=C([N]CBr)c1cccc(O)c1 + [H] (hydrogen atom); 107.1
- C-C: O=[C]NCBr + Oc1c[c]ccc1; 102.9
- C-N: O=[C]c1cccc(O)c1 + [NH]CBr; 96.1
- C-H: O=C(N[CH]Br)c1cccc(O)c1 + [H] (hydrogen atom); 95.3
- C-N: [NH]C(=O)c1cccc(O)c1 + [CH2]Br; 94.4
- O-H: [O]c1cccc(C(=O)NCBr)c1 + [H] (hydrogen atom); 88.7
- C-Br: [CH2]NC(=O)c1cccc(O)c1 + [Br] (bromine atom); 63.7

C#Cc1cc(O)cc(C#N)c1:

- C-C: [C]#C + N#Cc1c[c]cc(O)c1; 139.4
- C-C: C#Cc1c[c]cc(O)c1 + [C]#N; 132.8
- C-H: [C]#Cc1cc(O)cc(C#N)c1 + [H] (hydrogen atom); 132.2
- C-H: C#Cc1[c]c(C#N)cc(O)c1 + [H] (hydrogen atom); 116.8
- C-H: C#Cc1cc(O)[c]c(C#N)c1 + [H] (hydrogen atom); 115.5
- C-H: C#Cc1[c]c(O)cc(C#N)c1 + [H] (hydrogen atom); 115.0
- C-O: C#Cc1c[c]cc(C#N)c1 + [OH] (hydroxyl radical); 111.9
- O-H: C#Cc1cc([O])cc(C#N)c1 + [H] (hydrogen atom); 90.7

O=CC1CC([N+](=O)[O-])CO1:

- C-H: O=CC1[CH]C([N+](=O)[O-])CO1 + [H] (hydrogen atom); 100.0
- C-H: O=CC1C[C]([N+](=O)[O-])CO1 + [H] (hydrogen atom); 96.0
- C-H: O=CC1CC([N+](=O)[O-])[CH]O1 + [H] (hydrogen atom); 92.7
- C-H: O=[C]C1CC([N+](=O)[O-])CO1 + [H] (hydrogen atom); 90.3
- C-H: O=C[C]1CC([N+](=O)[O-])CO1 + [H] (hydrogen atom); 81.3
- C-C: [CH]=O (formyl radical) + O=[N+]([O-])C1C[CH]OC1; 78.1
- C-N: O=CC1C[CH]CO1 + O=[N+][O-]; 59.8

C=CCC(=O)CC(=O)Oc1ccccc1:

- C-H: C=CCC(=O)CC(=O)Oc1[c]cccc1 + [H] (hydrogen atom); 113.8
- C-H: C=CCC(=O)CC(=O)Oc1cc[c]cc1 + [H] (hydrogen atom); 113.5
- C-H: C=CCC(=O)CC(=O)Oc1c[c]ccc1 + [H] (hydrogen atom); 113.0
- C-H: [CH]=CCC(=O)CC(=O)Oc1ccccc1 + [H] (hydrogen atom); 111.8
- C-H: C=[C]CC(=O)CC(=O)Oc1ccccc1 + [H] (hydrogen atom); 108.0
- C-O: C=CCC(=O)CC([O])=O + [c]1ccccc1 (phenyl radical); 101.6
- C-C: [CH]=C (vinyl radical) + [CH2]C(=O)CC(=O)Oc1ccccc1; 95.0
- C-H: C=CCC(=O)[CH]C(=O)Oc1ccccc1 + [H] (hydrogen atom); 93.2
- C-H: C=C[CH]C(=O)CC(=O)Oc1ccccc1 + [H] (hydrogen atom); 80.9
- C-C: C=CC[C]=O + [CH2]C(=O)Oc1ccccc1; 79.0
- C-O: C=CCC(=O)C[C]=O + [O]c1ccccc1 (phenoxy radical); 76.8
- C-C: [CH2]C=C (allyl radical) + O=[C]CC(=O)Oc1ccccc1; 70.3

CC1OCSc2ccc(C(=O)c3nocc3C=O)cc21:

- C-H: CC1OCSc2ccc(C(=O)c3no[c]c3C=O)cc21 + [H] (hydrogen atom); 120.2
- C-H: CC1OCSc2[c]cc(C(=O)c3nocc3C=O)cc21 + [H] (hydrogen atom); 113.5
- C-H: CC1OCSc2c[c]c(C(=O)c3nocc3C=O)cc21 + [H] (hydrogen atom); 113.1
- C-H: CC1OCSc2ccc(C(=O)c3nocc3C=O)[c]c21 + [H] (hydrogen atom); 110.6
- C-C: CC1OCSc2ccc(C(=O)c3[c]con3)cc21 + [CH]=O (formyl radical); 106.1
- C-C: CC1OCSc2cc[c]cc21 + O=[C]c1nocc1C=O; 103.1
- C-H: [CH2]C1OCSc2ccc(C(=O)c3nocc3C=O)cc21 + [H] (hydrogen atom); 102.8
- C-C: CC1OCSc2ccc([C]=O)cc21 + O=Cc1[c]noc1; 101.2
- C-H: CC1OCSc2ccc(C(=O)c3nocc3[C]=O)cc21 + [H] (hydrogen atom); 92.8
- C-H: CC1O[CH]Sc2ccc(C(=O)c3nocc3C=O)cc21 + [H] (hydrogen atom); 91.8
- C-H: C[C]1OCSc2ccc(C(=O)c3nocc3C=O)cc21 + [H] (hydrogen atom); 80.4
- C-C: [CH3] (methyl radical) + O=Cc1conc1C(=O)c1ccc2c(c1)[CH]OCS2; 73.3

NCc1nc2ccc(C(=O)O)cc2[nH]1:

- C-H: NCc1nc2[c]cc(C(=O)O)cc2[nH]1 + [H] (hydrogen atom); 114.7
- C-H: NCc1nc2ccc(C(=O)O)[c]c2[nH]1 + [H] (hydrogen atom); 114.6
- C-H: NCc1nc2c[c]c(C(=O)O)cc2[nH]1 + [H] (hydrogen atom); 114.0
- C-O: NCc1nc2ccc([C]=O)cc2[nH]1 + [OH] (hydroxyl radical); 109.1
- O-H: NCc1nc2ccc(C([O])=O)cc2[nH]1 + [H] (hydrogen atom); 108.9
- C-C: NCc1nc2cc[c]cc2[nH]1 + O=[C]O; 108.5
- C-C: [CH2]N + O=C(O)c1ccc2n[c][nH]c2c1; 104.0
- N-H: NCC1=Nc2ccc(C(=O)O)cc2[N]1 + [H] (hydrogen atom); 101.7
- N-H: [NH]Cc1nc2ccc(C(=O)O)cc2[nH]1 + [H] (hydrogen atom); 100.1
- C-H: N[CH]c1nc2ccc(C(=O)O)cc2[nH]1 + [H] (hydrogen atom); 83.4
- C-N: [NH2] (amino radical) + [CH2]c1nc2ccc(C(=O)O)cc2[nH]1; 76.1

NCOc1cccc(Cc2ccccc2)c1:

- C-H: NCOc1cc[c]c(Cc2ccccc2)c1 + [H] (hydrogen atom); 113.7
- C-H: NCOc1cccc(Cc2cc[c]cc2)c1 + [H] (hydrogen atom); 112.9
- C-H: NCOc1cccc(Cc2[c]cccc2)c1 + [H] (hydrogen atom); 112.6
- C-H: NCOc1cccc(Cc2c[c]ccc2)c1 + [H] (hydrogen atom); 112.6
- C-H: NCOc1[c]ccc(Cc2ccccc2)c1 + [H] (hydrogen atom); 112.5
- C-H: NCOc1c[c]cc(Cc2ccccc2)c1 + [H] (hydrogen atom); 112.4
- C-H: NCOc1[c]c(Cc2ccccc2)ccc1 + [H] (hydrogen atom); 111.3
- N-H: [NH]COc1cccc(Cc2ccccc2)c1 + [H] (hydrogen atom); 103.4
- C-O: NC[O] + [c]1cccc(Cc2ccccc2)c1; 101.8
- C-H: N[CH]Oc1cccc(Cc2ccccc2)c1 + [H] (hydrogen atom); 95.7
- C-C: NCOc1c[c]ccc1 + [CH2]c1ccccc1 (benzyl radical); 91.1
- C-C: [CH2]c1cccc(OCN)c1 + [c]1ccccc1 (phenyl radical); 91.1
- C-N: [NH2] (amino radical) + [CH2]Oc1cccc(Cc2ccccc2)c1; 89.5
- C-H: NCOc1cccc([CH]c2ccccc2)c1 + [H] (hydrogen atom); 83.5
- C-O: [CH2]N + [O]c1cccc(Cc2ccccc2)c1; 65.2